Bond strengths (computed, isolated molecules, 298.15 K, machine-learned potential, ±2 kJ/mol):

FC=C=CCF:

bond,radicals formed,bond dissociation enthalpy (kJ/mol)
C-F,[F] (fluorine atom) + [CH]=C=CCF,407.7
C-C,[CH]=C=CF + [CH2]F,331.3
C-F,[CH2]C=C=CF + [F] (fluorine atom),407.2
C-H,F[C]=C=CCF + [H] (hydrogen atom),432.5
C-H,FC=C=[C]CF + [H] (hydrogen atom),372.0
C-H,F[CH]C=C=CF + [H] (hydrogen atom),358.5

FC=C=COc1ccccc1:

bond,radicals formed,bond dissociation enthalpy (kJ/mol)
C-F,[F] (fluorine atom) + [CH]=C=COc1ccccc1,408.5
C-O,[CH]=C=CF + [O]c1ccccc1 (phenoxy radical),232.1
C-O,[O]C=C=CF + [c]1ccccc1 (phenyl radical),343.9
C-H,F[C]=C=COc1ccccc1 + [H] (hydrogen atom),427.4
C-H,FC=C=[C]Oc1ccccc1 + [H] (hydrogen atom),401.5
C-H,FC=C=COc1[c]cccc1 + [H] (hydrogen atom),476.4
C-H,FC=C=COc1c[c]ccc1 + [H] (hydrogen atom),472.4
C-H,FC=C=COc1cc[c]cc1 + [H] (hydrogen atom),474.4

FC=C=CS:

bond,radicals formed,bond dissociation enthalpy (kJ/mol)
C-F,[F] (fluorine atom) + [CH]=C=CS,392.5
C-S,[CH]=C=CF + [SH] (sulfanyl radical),265.3
C-H,F[C]=C=CS + [H] (hydrogen atom),417.4
C-H,FC=C=[C]S + [H] (hydrogen atom),364.8
S-H,FC=C=C[S] + [H] (hydrogen atom),347.1

FC=C=Cc1ccncc1:

bond,radicals formed,bond dissociation enthalpy (kJ/mol)
C-F,[F] (fluorine atom) + [CH]=C=Cc1ccncc1,384.3
C-C,[CH]=C=CF + [c]1ccncc1,392.7
C-H,F[C]=C=Cc1ccncc1 + [H] (hydrogen atom),407.0
C-H,FC=C=[C]c1ccncc1 + [H] (hydrogen atom),359.2
C-H,FC=C=Cc1[c]cncc1 + [H] (hydrogen atom),475.3
C-H,FC=C=Cc1c[c]ncc1 + [H] (hydrogen atom),449.6

FCC=C=Cc1ccc(F)cc1:

bond,radicals formed,bond dissociation enthalpy (kJ/mol)
C-F,[F] (fluorine atom) + [CH2]C=C=Cc1ccc(F)cc1,414.4
C-C,[CH2]F + [CH]=C=Cc1ccc(F)cc1,311.5
C-C,[CH]=C=CCF + Fc1cc[c]cc1,404.2
C-F,FCC=C=Cc1cc[c]cc1 + [F] (fluorine atom),529.8
C-H,F[CH]C=C=Cc1ccc(F)cc1 + [H] (hydrogen atom),367.6
C-H,FC[C]=C=Cc1ccc(F)cc1 + [H] (hydrogen atom),353.5
C-H,FCC=C=[C]c1ccc(F)cc1 + [H] (hydrogen atom),365.4
C-H,FCC=C=Cc1[c]cc(F)cc1 + [H] (hydrogen atom),474.1
C-H,FCC=C=Cc1c[c]c(F)cc1 + [H] (hydrogen atom),482.4

FCC=C=Cc1ccccc1:

bond,radicals formed,bond dissociation enthalpy (kJ/mol)
C-F,[F] (fluorine atom) + [CH2]C=C=Cc1ccccc1,414.8
C-C,[CH2]F + [CH]=C=Cc1ccccc1,311.8
C-C,[CH]=C=CCF + [c]1ccccc1 (phenyl radical),401.3
C-H,F[CH]C=C=Cc1ccccc1 + [H] (hydrogen atom),367.7
C-H,FC[C]=C=Cc1ccccc1 + [H] (hydrogen atom),353.5
C-H,FCC=C=[C]c1ccccc1 + [H] (hydrogen atom),361.3
C-H,FCC=C=Cc1[c]cccc1 + [H] (hydrogen atom),473.7
C-H,FCC=C=Cc1c[c]ccc1 + [H] (hydrogen atom),471.5
C-H,FCC=C=Cc1cc[c]cc1 + [H] (hydrogen atom),473.0

N#CC=C=CC(F)F:

bond,radicals formed,bond dissociation enthalpy (kJ/mol)
C-C,[C]#N + [CH]=C=CC(F)F,451.1
C-C,[CH]=C=CC#N + F[CH]F,330.6
C-F,N#CC=C=C[CH]F + [F] (fluorine atom),446.8
C-H,N#C[C]=C=CC(F)F + [H] (hydrogen atom),369.2
C-H,N#CC=C=[C]C(F)F + [H] (hydrogen atom),380.9
C-H,N#CC=C=C[C](F)F + [H] (hydrogen atom),391.7

N#CC=C=CC1CCC1:

bond,radicals formed,bond dissociation enthalpy (kJ/mol)
C-C,[C]#N + [CH]=C=CC1CCC1,455.3
C-C,[CH]=C=CC#N + [CH]1CCC1,331.9
C-H,N#C[C]=C=CC1CCC1 + [H] (hydrogen atom),361.7
C-H,N#CC=C=[C]C1CCC1 + [H] (hydrogen atom),353.3
C-H,N#CC=C=C[C]1CCC1 + [H] (hydrogen atom),362.7
C-H,N#CC=C=CC1[CH]CC1 + [H] (hydrogen atom),421.6
C-H,N#CC=C=CC1C[CH]C1 + [H] (hydrogen atom),420.6